Calculated positions (Å), a relaxed molecule. Atoms in the order of the SMILES, hydrogens last

atom  x (Å)   y (Å)   z (Å)
C1    -2.495  0.800   -2.169
C2    -1.701  0.606   -1.108
C3    -0.444  1.314   -0.966
C4    0.443   1.213   0.043
C5    1.618   2.158   0.006
N6    2.266   2.333   1.180
O7    1.956   2.700   -1.031
C8    0.282   0.291   1.204
O9    0.318   0.696   2.357
C10   0.149   -1.131  0.904
C11   0.315   -1.849  -0.248
C12   0.141   -3.215  0.105
C13   -0.117  -3.221  1.440
O14   -0.112  -1.970  1.944
H15   -3.438  0.283   -2.269
H16   -2.212  1.486   -2.957
H17   -2.006  -0.080  -0.330
H18   -0.201  2.043   -1.732
H19   1.829   2.039   2.037
H20   2.987   3.030   1.198
H21   0.540   -1.439  -1.217
H22   0.199   -4.075  -0.538
H23   -0.319  -4.007  2.144

SMILES: C=C/C=C(/C(N)=O)C(=O)c1ccco1